Geometry and vibrations (calculated, gas phase, Å, at the energy minimum):

**CCO[C@@H]1[C@@H]2C[C@@H](OC(=O)[C@@H]3CCc4scnc4O3)N[C@@H]2S[C@H]1S, C15H20N2O4S3**

44
CCO[C@@H]1[C@@H]2C[C@@H](OC(=O)[C@@H]3CCc4scnc4O3)N[C@@H]2S[C@H]1S C15H20N2O4S3
H -1.1340 2.0356 -0.3437
C -0.9604 -0.7762 1.4699
H 2.1371 2.6976 3.2107
H -1.4996 -1.1940 -4.4777
C 1.7617 3.0091 2.2313
O -3.0094 -1.5624 -2.2615
C -1.4777 1.2731 0.3481
H 1.0221 0.7720 2.7361
O 0.1500 -0.5092 -3.5604
H -0.2400 -1.5902 1.5194
C 2.6207 2.4449 1.1173
H 2.2278 2.7344 0.1436
H -1.7629 1.8685 3.1522
H 0.4993 0.4004 0.3892
H 2.6607 1.3562 1.1602
C -1.9627 -0.9823 -2.4137
H -0.6395 -3.0497 -1.2211
C 1.0787 -1.9515 -1.8672
C 2.8077 -0.3212 -1.4081
C 1.0610 -0.8016 -2.6042
H 0.2573 0.4235 5.2341
C -0.3323 0.5638 1.0768
H 3.6400 2.8207 1.2090
N -1.9473 -1.0271 0.4446
H 1.7636 4.0966 2.2008
H -2.7539 -1.5724 0.6953
O -1.5028 -0.0105 -1.6340
C -2.1881 0.1333 -0.3519
C 0.0899 -3.0596 -2.0353
H 3.6590 0.2238 -1.0324
H 0.5779 -4.0341 -2.0296
H -3.2427 0.2894 -0.5568
S -0.4896 1.5221 5.0632
C -0.9848 1.1382 3.3725
S 2.3971 -1.8658 -0.7695
O 0.3936 2.6400 2.1129
C -0.6126 -2.8297 -3.3754
C -0.9915 -1.3566 -3.5299
H 0.0521 -3.0911 -4.1987
N 2.0331 0.1213 -2.3559
H -1.5163 -3.4302 -3.4501
H -2.1649 1.7296 1.0603
S -1.6118 -0.5548 3.1907
C 0.1341 1.2762 2.3389

Harmonic vibrations (cm^-1): 14, 24, 33, 42, 60, 64, 78, 99, 101, 119, 124, 163, 167, 210, 217, 232, 246, 266, 291, 314, 326, 328, 344, 350, 397, 403, 420, 436, 443, 488, 489, 508, 522, 558, 579, 616, 654, 669, 686, 711, 722, 732, 740, 800, 808, 812, 823, 844, 862, 874, 884, 893, 899, 918, 942, 952, 979, 989, 998, 1017, 1034, 1050, 1059, 1076, 1099, 1119, 1130, 1137, 1154, 1164, 1173, 1182, 1195, 1211, 1215, 1246, 1262, 1269, 1277, 1290, 1300, 1304, 1314, 1319, 1328, 1350, 1353, 1360, 1368, 1377, 1390, 1391, 1404, 1409, 1418, 1422, 1450, 1459, 1479, 1484, 1497, 1499, 1501, 1519, 1600, 1781, 2690, 3013, 3021, 3032, 3035, 3066, 3068, 3077, 3084, 3085, 3090, 3100, 3113, 3117, 3126, 3132, 3132, 3153, 3231, 3630
Zero-point energy: 913.3 kJ/mol
Entropy at 298.15 K (vibrations below 60 cm^-1 counted as 60): 666.4 J/(mol K)
Rotational constants (GHz): 0.323, 0.141, 0.119

**CCO[C@@H]1[C@@H]2C[C@@H](OC(=O)[C@H]3CCc4scnc4O3)N[C@@H]2S[C@H]1S, C15H20N2O4S3**

44
CCO[C@@H]1[C@@H]2C[C@@H](OC(=O)[C@H]3CCc4scnc4O3)N[C@@H]2S[C@H]1S C15H20N2O4S3
C 1.2967 0.9907 -1.1874
C 0.9691 -1.4233 -0.9710
S 2.0758 -2.0889 -5.0178
O 1.9475 -0.2815 2.6963
H -1.5772 -0.4945 1.7253
C -0.3096 0.4388 3.1864
C -0.2118 1.4406 -4.3980
H -1.0612 -0.1724 -5.5668
C 0.6973 -0.4247 -3.2548
C -0.9689 0.2185 5.3830
C -0.7782 0.8725 -5.6829
C 1.7980 0.4582 0.1356
O 0.9631 0.7512 -3.9829
H -1.6625 1.4338 -5.9840
C 0.4703 -0.1768 -1.7509
N 2.0425 -0.9058 -0.1414
C -1.3944 -0.5665 2.7961
C -2.2581 -0.0250 5.0023
H 2.1468 1.2070 -1.8307
C -2.6709 -0.2916 3.5909
H 2.3088 -1.4673 0.6526
H -3.2031 0.5634 3.1688
H 0.1729 -1.9005 -0.3973
H 0.0893 2.4772 -4.5395
H 2.6722 0.9482 0.5530
H -0.5882 -0.0239 -1.5487
H -0.6818 1.4554 3.0231
C 0.9259 0.2367 2.3337
C -1.8445 0.2628 7.3670
H -0.1649 -0.9523 -3.6726
H -0.9583 1.4182 -3.5977
S 1.5442 -2.6608 -2.1798
H -1.0208 -1.5676 3.0185
H -1.9200 0.3554 8.4384
S -3.2409 -0.0467 6.4106
H 2.2998 -0.9181 -5.6279
O 0.6920 0.6819 1.0921
O 0.0858 0.3000 4.5401
H -3.3407 -1.1495 3.5312
H -0.0382 0.9380 -6.4782
N -0.7253 0.3802 6.7141
H 2.8121 -0.8364 -3.1041
C 1.8937 -1.3558 -3.3774
H 0.7157 1.9010 -1.0671

Harmonic vibrations (cm^-1): 14, 16, 17, 29, 49, 58, 67, 82, 114, 123, 141, 159, 161, 179, 206, 217, 230, 237, 263, 281, 297, 323, 343, 370, 379, 407, 424, 456, 470, 482, 502, 511, 554, 575, 588, 660, 677, 702, 714, 722, 729, 736, 780, 803, 807, 807, 809, 853, 861, 865, 870, 885, 903, 920, 964, 966, 982, 993, 1000, 1011, 1038, 1056, 1069, 1085, 1105, 1114, 1134, 1140, 1147, 1161, 1182, 1184, 1190, 1202, 1208, 1217, 1234, 1251, 1269, 1287, 1294, 1300, 1314, 1323, 1333, 1343, 1349, 1358, 1370, 1379, 1389, 1392, 1403, 1410, 1423, 1433, 1460, 1464, 1483, 1493, 1495, 1501, 1501, 1519, 1600, 1807, 2698, 3015, 3026, 3035, 3037, 3044, 3045, 3054, 3078, 3086, 3088, 3090, 3095, 3118, 3123, 3133, 3137, 3146, 3236, 3595
Zero-point energy: 912.9 kJ/mol
Entropy at 298.15 K (vibrations below 60 cm^-1 counted as 60): 675.3 J/(mol K)
Rotational constants (GHz): 0.500, 0.068, 0.065

**C[C@@H](c1nnc(NO)c(C#N)n1)[C@@H]1CCCNC1, C11H16N6O**

34
C[C@@H](c1nnc(NO)c(C#N)n1)[C@@H]1CCCNC1 C11H16N6O
N -1.6722 0.5974 -0.1102
H -0.9414 2.1000 -2.7659
N -4.7299 -0.4551 1.0490
C 0.5904 -1.4019 -1.2033
H 3.2338 -3.1266 0.2057
C 1.6019 -2.5385 -1.0800
C 2.1723 0.0374 0.0706
H 1.0863 -3.4980 -1.0241
H 3.7757 -0.9437 0.8458
H 0.0043 -1.5169 -2.1153
O -3.2256 0.6475 3.7322
C -3.6941 0.0583 0.9973
H -0.1144 -1.4562 -0.3683
C -2.4346 0.7555 0.9550
C 0.3789 1.1745 -1.3201
H 1.9830 -0.0152 -2.0385
H -2.3034 2.3913 3.7893
H -4.1831 0.6392 3.6399
C -0.3985 1.1648 -2.6328
H 2.7078 0.9871 0.0913
H 1.0239 2.0546 -1.2954
N 3.1388 -1.0527 0.0688
C 2.4740 -2.3478 0.1495
N -0.9387 2.3422 1.8777
H 2.2438 -2.5562 -1.9631
H 1.8422 -2.4281 1.0491
H 0.2897 1.0482 -3.4692
N -2.8372 1.8631 3.1090
H -1.1204 0.3524 -2.6598
N -0.1869 2.2129 0.7918
C -2.0474 1.6249 1.9887
C 1.3043 -0.0517 -1.1802
C -0.5460 1.3303 -0.1461
H 1.5228 0.0069 0.9615

Harmonic vibrations (cm^-1): 18, 35, 51, 85, 118, 133, 136, 168, 185, 195, 234, 248, 259, 280, 338, 353, 370, 391, 424, 432, 446, 466, 497, 510, 539, 572, 602, 632, 706, 736, 762, 788, 813, 844, 873, 886, 892, 949, 951, 973, 976, 1023, 1046, 1053, 1064, 1076, 1090, 1133, 1158, 1165, 1182, 1187, 1212, 1225, 1242, 1280, 1303, 1318, 1328, 1350, 1356, 1376, 1383, 1396, 1405, 1411, 1418, 1432, 1451, 1474, 1484, 1487, 1493, 1500, 1502, 1512, 1518, 1566, 1590, 2286, 2923, 2930, 3022, 3032, 3040, 3045, 3061, 3078, 3085, 3086, 3093, 3118, 3141, 3527, 3538, 3802
Zero-point energy: 734.9 kJ/mol
Entropy at 298.15 K (vibrations below 60 cm^-1 counted as 60): 543.8 J/(mol K)
Rotational constants (GHz): 0.683, 0.244, 0.243

**C[C@@H](c1nnc(NO)c(C#N)n1)[C@H]1CCCNC1, C11H16N6O**

34
C[C@@H](c1nnc(NO)c(C#N)n1)[C@H]1CCCNC1 C11H16N6O
C 2.6241 -0.3596 -0.2409
H -1.5693 -0.1064 -0.3880
H 0.5869 2.4479 -3.9755
H -1.8910 2.5439 -3.5510
H -1.1341 -0.6872 -1.9859
H 2.0251 1.3631 -2.2438
H -1.9639 2.0136 -1.2764
N -0.1386 0.9174 4.9756
C 0.5070 -1.1073 0.7802
H 3.1089 -1.2133 0.2320
H 0.2162 3.0307 -2.3583
N 0.0741 -2.3662 0.8501
H 1.0643 -1.4981 -1.1945
C 1.1467 -0.6576 -0.5020
C -0.6456 -1.9435 2.9821
C 0.3852 0.5404 -1.0882
H -1.6542 -3.3378 3.9476
H 2.7252 0.5015 0.4196
H -1.8812 -1.3005 5.5004
H 3.1496 -0.1504 -1.1694
N -1.8816 1.2434 -1.9293
H 0.4288 1.3561 -0.3566
C -0.1428 0.2472 4.0324
C 1.0001 1.0270 -2.3994
N -1.2105 -2.4494 4.1493
H 1.0410 0.1860 -3.1014
N 0.4412 -0.2153 1.7853
N -0.5269 -2.7790 1.9630
H -1.3427 0.9112 -3.8971
O -2.2196 -1.5802 4.6444
C -1.2824 1.7250 -3.1686
C 0.1716 2.1531 -3.0099
C -1.0874 0.1838 -1.3233
C -0.1241 -0.6394 2.8974

Harmonic vibrations (cm^-1): 23, 34, 44, 82, 117, 122, 133, 158, 164, 211, 232, 242, 274, 285, 318, 346, 365, 383, 422, 432, 453, 458, 498, 505, 540, 565, 602, 627, 716, 722, 772, 776, 815, 842, 871, 886, 894, 920, 943, 968, 978, 998, 1042, 1054, 1070, 1084, 1102, 1128, 1141, 1154, 1176, 1189, 1214, 1226, 1249, 1282, 1314, 1330, 1347, 1354, 1365, 1378, 1384, 1392, 1395, 1406, 1411, 1415, 1448, 1470, 1479, 1487, 1490, 1501, 1503, 1507, 1513, 1570, 1590, 2287, 3001, 3007, 3016, 3020, 3025, 3042, 3061, 3072, 3074, 3085, 3091, 3117, 3137, 3507, 3526, 3802
Zero-point energy: 734.3 kJ/mol
Entropy at 298.15 K (vibrations below 60 cm^-1 counted as 60): 547.1 J/(mol K)
Rotational constants (GHz): 0.787, 0.217, 0.211

**C=C[C@@H](O/C=C/C(N)=O)N(C)C, C8H14N2O2**

26
C=C[C@@H](O/C=C/C(N)=O)N(C)C C8H14N2O2
H 3.7228 1.4726 -0.6179
C 0.7149 0.2879 0.1960
H 2.4127 -1.5399 0.8646
H -1.1015 -1.3116 -2.0982
O 0.2905 -0.2745 -1.0763
C -3.1070 -1.6372 -0.5080
C -0.9158 -0.8511 -1.1370
H 0.4453 -0.4331 0.9722
C -1.8575 -0.9182 -0.1843
H 3.8680 -0.7234 0.2864
N -4.0359 -1.6366 0.4960
H -4.9469 -1.9914 0.2688
H -0.2535 2.1563 -0.4723
C -0.3073 2.0461 1.6280
H -0.8032 2.9957 1.7637
H -1.7502 -0.4514 0.7825
H -3.9518 -1.0019 1.2665
N 2.1323 0.4184 0.1983
C 2.6519 1.3641 -0.7785
H 2.6793 -1.3402 -0.8776
O -3.3098 -2.2122 -1.5637
H 2.4856 1.0382 -1.8112
C 2.8051 -0.8682 0.1027
H -0.0600 1.4801 2.5171
C 0.0031 1.5937 0.4171
H 2.1890 2.3376 -0.6347

Harmonic vibrations (cm^-1): 27, 48, 50, 85, 106, 158, 182, 204, 231, 234, 246, 273, 297, 341, 403, 418, 444, 497, 545, 570, 582, 658, 686, 745, 822, 880, 896, 952, 972, 977, 1003, 1018, 1074, 1088, 1103, 1121, 1172, 1190, 1220, 1241, 1276, 1311, 1331, 1345, 1351, 1400, 1414, 1443, 1461, 1475, 1491, 1506, 1513, 1529, 1626, 1672, 1695, 1755, 2998, 3001, 3042, 3086, 3094, 3125, 3134, 3144, 3173, 3202, 3214, 3240, 3604, 3741
Zero-point energy: 575.1 kJ/mol
Entropy at 298.15 K (vibrations below 60 cm^-1 counted as 60): 490.8 J/(mol K)
Rotational constants (GHz): 1.679, 0.456, 0.398

**C=C[C@@H](O/C=C\C(N)=O)N(C)C, C8H14N2O2**

26
C=C[C@@H](O/C=C\C(N)=O)N(C)C C8H14N2O2
O 0.0942 -0.3589 -0.2937
N -2.0838 -1.9721 0.2365
C 1.5417 -0.3786 2.0811
C -0.1205 2.1974 -1.6166
C -0.0437 -2.6574 -0.8793
H 2.0926 -0.4057 3.0095
H 0.6954 2.0451 -2.3217
H -1.0033 3.2726 0.6315
C 1.0260 0.7395 -0.1070
C 0.6186 -1.4968 -0.8025
H -0.4692 3.2237 -1.7125
H 2.4119 1.4231 1.4330
O -1.9078 -4.0618 -0.6056
H -3.0306 -2.1605 0.5078
H -0.3070 2.0686 1.7221
H 1.6358 -1.4144 -1.1707
H 0.8500 -1.1851 1.8836
N 0.3614 1.9857 -0.2607
H -1.5641 1.5952 0.5624
H -0.9427 1.5228 -1.8804
C 1.7168 0.6201 1.2198
C -0.6867 2.2351 0.7175
C -1.4168 -2.9603 -0.4174
H 1.7658 0.6635 -0.9110
H 0.4641 -3.4913 -1.3373
H -1.6981 -1.0494 0.3115

Harmonic vibrations (cm^-1): 21, 39, 72, 80, 102, 118, 204, 223, 236, 241, 260, 305, 331, 356, 361, 388, 460, 534, 568, 579, 623, 661, 728, 753, 826, 869, 907, 953, 962, 968, 984, 1022, 1075, 1080, 1100, 1123, 1133, 1142, 1192, 1232, 1283, 1311, 1339, 1361, 1377, 1401, 1445, 1457, 1458, 1476, 1490, 1504, 1513, 1529, 1620, 1681, 1698, 1747, 2984, 2996, 3017, 3086, 3092, 3127, 3143, 3152, 3156, 3174, 3229, 3250, 3594, 3740
Zero-point energy: 575.6 kJ/mol
Entropy at 298.15 K (vibrations below 60 cm^-1 counted as 60): 487.3 J/(mol K)
Rotational constants (GHz): 1.471, 0.531, 0.480